Reaction enthalpies from bond strengths, calculated (isolated molecules, 298.15 K, bond dissociation enthalpies in kcal/mol, machine-learned potential, ±0.5 kcal/mol)

Sc1ccc(Cl)cn1 + BrBr -> Br + Sc1ccc(Cl)c(Br)n1
Broken: H-C in Sc1ccc(Cl)cn1 109.2, Br-Br in BrBr 46.0
Formed: H-Br in Br 87.2, C-Br in Sc1ccc(Cl)c(Br)n1 77.2
ΔH = 155.2 - 164.4 = -9.2 kcal/mol